Deprotonation enthalpies (computed, isolated molecules, 298.15 K, ±2 kJ/mol):

**NCC1CN(Br)CCO1**

ion formed	atom	deprotonation enthalpy (kJ/mol)
[NH-]CC1CN(Br)CCO1	N	1623.0

**NCC1CN(C(F)(F)F)CCO1**

ion formed	atom	deprotonation enthalpy (kJ/mol)
[NH-]CC1CN(C(F)(F)F)CCO1	N	1624.0

**NCC1CN(C(N)=O)CCO1**

ion formed	atom	deprotonation enthalpy (kJ/mol)
[NH-]C(=O)N1CCOC(CN)C1	N	1487.5
[NH-]CC1CN(C(N)=O)CCO1	N	1594.7

**NCC1CN(C2CC2)CCO1**

ion formed	atom	deprotonation enthalpy (kJ/mol)
[NH-]CC1CN(C2CC2)CCO1	N	1644.3

**NCC1CN(CO)CCO1**

ion formed	atom	deprotonation enthalpy (kJ/mol)
NCC1CN(C[O-])CCO1	O	1529.0
[NH-]CC1CN(CO)CCO1	N	1629.3

**NCC1CN(F)CCO1**

ion formed	atom	deprotonation enthalpy (kJ/mol)
[NH-]CC1CN(F)CCO1	N	1623.5

**NCC1CN(N)CCO1**

ion formed	atom	deprotonation enthalpy (kJ/mol)
[NH-]N1CCOC(CN)C1	N	1617.5
[NH-]CC1CN(N)CCO1	N	1647.1

**NCC1CN(S)CCO1**

ion formed	atom	deprotonation enthalpy (kJ/mol)
NCC1CN([S-])CCO1	S	1459.4
[NH-]CC1CN(S)CCO1	N	1647.1

**NCC1CNCCO1**

ion formed	atom	deprotonation enthalpy (kJ/mol)
NCC1C[N-]CCO1	N	1607.8
[NH-]CC1CNCCO1	N	1643.8

**NCN1CCOC(Br)C1**

ion formed	atom	deprotonation enthalpy (kJ/mol)
[NH-]CN1CCOC(Br)C1	N	1594.9

**NCN1CCOC(C(F)(F)F)C1**

ion formed	atom	deprotonation enthalpy (kJ/mol)
[NH-]CN1CCOC(C(F)(F)F)C1	N	1595.7

**NCN1CCOC(C(N)=O)C1**

ion formed	atom	deprotonation enthalpy (kJ/mol)
[NH-]C(=O)C1CN(CN)CCO1	N	1510.7
NCN1CCO[C-](C(N)=O)C1	C	1561.3
[NH-]CN1CCOC(C(N)=O)C1	N	1607.4